**Geometry (calculated, isolated molecules, Å, at the energy minimum)**

47
C16H28O3
H -0.117 3.108 3.507
H -2.420 -3.552 -3.789
C 0.469 0.722 0.374
H -2.690 -1.927 -1.074
H -1.456 -0.107 -0.108
H 2.109 -2.282 -0.251
H 0.531 -2.987 -1.739
O 1.101 2.087 2.200
H 1.126 0.555 4.090
C -0.421 0.336 -1.985
O 2.029 1.854 5.434
H -2.080 0.055 -4.230
C -2.845 -1.465 -2.049
C -0.328 -1.144 -2.403
H -1.138 -1.203 -5.034
H 1.657 4.352 4.499
H 2.048 -0.445 1.236
C 2.926 2.629 4.655
C 0.107 1.322 1.709
H -0.515 -2.258 -0.549
C -1.538 -3.201 -3.252
O -0.923 1.120 2.304
H 2.461 3.968 2.964
H -1.289 1.587 -0.469
C 1.476 -1.455 -0.578
C 0.852 2.619 3.517
C 0.942 1.514 4.583
H -1.464 -3.775 -2.329
H 0.469 -1.216 1.295
H -3.746 -1.902 -2.482
C -0.767 0.629 -0.520
H -0.662 -3.423 -3.864
H -1.151 0.835 -2.620
H 1.204 1.380 -0.097
H 0.045 1.433 5.190
H 3.598 3.146 5.333
H -3.035 -0.402 -1.896
C -1.658 -1.699 -2.985
C 1.138 -0.628 0.659
H 2.081 -0.866 -1.274
C -1.950 -1.022 -4.327
H 3.510 1.986 3.987
H 0.531 0.825 -2.208
H 0.387 -1.188 -3.233
C 2.010 3.546 3.859
C 0.252 -2.032 -1.296
H -2.867 -1.425 -4.758

Structure: CC(C)(C)[C@@H]1CCC[C@H](C(=O)O[C@@H]2CCOC2)CC1